# Bond lengths and angles (computed, isolated molecules, atoms numbered as in the SMILES, hydrogens last)

## N#Cc1ncnc(OC(=O)[C@@H]2CC[C@H]3CCC[C@@H]32)n1

bond: length (Å)
- N1#C2: 1.156
- C2-C3: 1.448
- C3:N4: 1.331
- N4:C5: 1.332
- C5:N6: 1.332
- N6:C7: 1.323
- C7-O8: 1.353
- O8-C9: 1.392
- C9=O10: 1.194
- C9-C11: 1.497
- C11-C12: 1.557
- C12-C13: 1.552
- C13-C14: 1.517
- C14-C15: 1.519
- C15-C16: 1.558
- C16-C17: 1.558
- C17-C18: 1.520
- C7:N19: 1.327
- N19:C3: 1.329
- C18-C11: 1.541
- C18-C14: 1.518
- C5-H20: 1.081
- C11-H21: 1.088
- C12-H22: 1.088
- C12-H23: 1.088
- C13-H24: 1.092
- C13-H25: 1.088
- C14-H26: 1.097
- C15-H27: 1.092
- C15-H28: 1.088
- C16-H29: 1.088
- C16-H30: 1.089
- C17-H31: 1.091
- C17-H32: 1.089
- C18-H33: 1.096

angle: value (degrees)
- N1-C2-C3: 179.5
- C2-C3-N4: 116.9
- C2-C3-N19: 116.3
- N4-C3-N19: 126.8
- C3-N4-C5: 113.3
- N4-C5-N6: 126.1
- C5-N6-C7: 113.9
- N6-C7-O8: 116.2
- N6-C7-N19: 126.7
- O8-C7-N19: 117.0
- C7-O8-C9: 116.0
- O8-C9-O10: 121.5
- O8-C9-C11: 110.0
- O10-C9-C11: 128.5

## C#C/C=C/c1cccc(C(=O)OC)c1

bond: length (Å)
- C1#C2: 1.208
- C2-C3: 1.422
- C3=C4: 1.344
- C4-C5: 1.463
- C5:C6: 1.399
- C6:C7: 1.390
- C7:C8: 1.388
- C8:C9: 1.396
- C9-C10: 1.488
- C10=O11: 1.206
- C10-O12: 1.341
- O12-C13: 1.432
- C9:C14: 1.389
- C14:C5: 1.397
- C1-H15: 1.061
- C3-H16: 1.082
- C4-H17: 1.084
- C6-H18: 1.082
- C7-H19: 1.080
- C8-H20: 1.079
- C13-H21: 1.087
- C13-H22: 1.087
- C13-H23: 1.084
- C14-H24: 1.080

angle: value (degrees)
- C1-C2-C3: 178.6
- C2-C3-C4: 122.6
- C3-C4-C5: 125.8
- C4-C5-C6: 118.8
- C4-C5-C14: 123.0
- C6-C5-C14: 118.2
- C5-C6-C7: 121.2
- C6-C7-C8: 120.2
- C7-C8-C9: 119.2
- C8-C9-C10: 122.1
- C8-C9-C14: 120.5
- C10-C9-C14: 117.4
- C9-C10-O11: 124.2
- C9-C10-O12: 112.5

## COCC(=O)CN(C)C

bond: length (Å)
- C1-O2: 1.414
- O2-C3: 1.394
- C3-C4: 1.521
- C4=O5: 1.209
- C4-C6: 1.519
- C6-N7: 1.451
- N7-C8: 1.454
- N7-C9: 1.453
- C1-H10: 1.090
- C1-H11: 1.086
- C1-H12: 1.095
- C3-H13: 1.089
- C3-H14: 1.100
- C6-H15: 1.100
- C6-H16: 1.094
- C8-H17: 1.088
- C8-H18: 1.100
- C8-H19: 1.090
- C9-H20: 1.088
- C9-H21: 1.089
- C9-H22: 1.100

angle: value (degrees)
- C1-O2-C3: 112.9
- O2-C3-C4: 114.1
- C3-C4-O5: 122.5
- C3-C4-C6: 116.0
- O5-C4-C6: 121.4
- C4-C6-N7: 112.4
- C6-N7-C8: 110.1
- C6-N7-C9: 110.6
- C8-N7-C9: 110.1

## COCCC[C@@H](Cl)C(C)=O

bond: length (Å)
- C1-O2: 1.412
- O2-C3: 1.418
- C3-C4: 1.512
- C4-C5: 1.529
- C5-C6: 1.515
- C6-Cl7: 1.806
- C6-C8: 1.529
- C8-C9: 1.502
- C8=O10: 1.209
- C1-H11: 1.094
- C1-H12: 1.086
- C1-H13: 1.093
- C3-H14: 1.096
- C3-H15: 1.095
- C4-H16: 1.091
- C4-H17: 1.092
- C5-H18: 1.089
- C5-H19: 1.090
- C6-H20: 1.087
- C9-H21: 1.085
- C9-H22: 1.089
- C9-H23: 1.090

angle: value (degrees)
- C1-O2-C3: 111.0
- O2-C3-C4: 108.6
- C3-C4-C5: 115.1
- C4-C5-C6: 113.5
- C5-C6-Cl7: 110.0
- C5-C6-C8: 114.3
- Cl7-C6-C8: 104.6
- C6-C8-C9: 116.0
- C6-C8-O10: 120.9
- C9-C8-O10: 123.0